**Bond dissociation enthalpy by substituent, computed (isolated molecules, 298.15 K, machine-learned potential, ±0.5 kcal/mol)**

substituent	molecule	product	bond dissociation enthalpy (kcal/mol)
propynyl	CC#CC(c1ccccc1)c1ccc(C#N)cc1	CC#C[CH]c1ccc(C#N)cc1 + [c]1ccccc1	79.6
cyano	N#Cc1ccc(C(C#N)c2ccccc2)cc1	N#C[CH]c1ccc(C#N)cc1 + [c]1ccccc1	83.2
chloro	N#Cc1ccc(C(Cl)c2ccccc2)cc1	N#Cc1ccc([CH]Cl)cc1 + [c]1ccccc1	87.4
H	N#Cc1ccc(Cc2ccccc2)cc1	[CH2]c1ccc(C#N)cc1 + [c]1ccccc1	90.0
cyanomethyl	N#CCC(c1ccccc1)c1ccc(C#N)cc1	N#CC[CH]c1ccc(C#N)cc1 + [c]1ccccc1	90.3
fluoro	N#Cc1ccc(C(F)c2ccccc2)cc1	N#Cc1ccc([CH]F)cc1 + [c]1ccccc1	90.4
difluoromethyl	N#Cc1ccc(C(c2ccccc2)C(F)F)cc1	N#Cc1ccc([CH]C(F)F)cc1 + [c]1ccccc1	90.9

substituent	molecule	product	bond dissociation enthalpy (kcal/mol)
vinyl	C=CCC(O)CCN	C=CC[C](O)CCN + [H]	90.7
nitro	NCCC(O)C[N+](=O)[O-]	NCC[C](O)C[N+](=O)[O-] + [H]	90.8
formyl	NCCC(O)CC=O	NCC[C](O)CC=O + [H]	91.2
dimethylamino	CN(C)CC(O)CCN	CN(C)C[C](O)CCN + [H]	92.2
H	CC(O)CCN	C[C](O)CCN + [H]	92.2
hydroperoxy	NCCC(O)COO	NCC[C](O)COO + [H]	92.4
methoxycarbonyl	COC(=O)CC(O)CCN	COC(=O)C[C](O)CCN + [H]	92.8
hydroxy	NCCC(O)CO	NCC[C](O)CO + [H]	93.3

substituent	molecule	product	bond dissociation enthalpy (kcal/mol)
methylthio	COCNC(=O)OCSC	COCN[C]=O + CSC[O]	94.9
methoxy	COCNC(=O)OCOC	COCN[C]=O + COC[O]	97.1
tert-butyl	COCNC(=O)OCC(C)(C)C	COCN[C]=O + CC(C)(C)C[O]	97.5
cyclopropyl	COCNC(=O)OCC1CC1	COCN[C]=O + [O]CC1CC1	99.3
hydroxy	COCNC(=O)OCO	COCN[C]=O + [O]CO	99.6
ethyl	CCCOC(=O)NCOC	CCC[O] + COCN[C]=O	99.7
nitro	COCNC(=O)OC[N+](=O)[O-]	COCN[C]=O + [O]C[N+](=O)[O-]	100.1
acetamido	COCNC(=O)OCNC(C)=O	COCN[C]=O + CC(=O)NC[O]	101.3